## Conformers, calculated (gas phase, atoms numbered as in the SMILES, hydrogens last, ±0.1 kcal/mol)

### CN[C@@]1(S(C)(=O)=O)O[C@@H](C(=O)OC)OC[C@@]1(Cl)C(F)(F)F

conformer,shape,energy above the lowest (kcal/mol)
1,C1-N2-C3-S4 -105°; N2-C3-S4-C5 78°; O8-C9-C10-O11 -76°; C9-C10-O12-C13 -179°; C15-C16-C18-F19 -40°; N2 on C3 equatorial; S4 on C3 axial; C10 on C9 equatorial; Cl17 on C16 equatorial; C18 on C16 axial; hydrogen bond N2-H···O7 2.26 Å,0.00
2,C1-N2-C3-S4 -107°; N2-C3-S4-C5 77°; O8-C9-C10-O11 114°; C9-C10-O12-C13 179°; C15-C16-C18-F19 -161°; N2 on C3 equatorial; S4 on C3 axial; C10 on C9 equatorial; Cl17 on C16 equatorial; C18 on C16 axial; hydrogen bond N2-H···O6 2.27 Å,0.49
3,C1-N2-C3-S4 68°; N2-C3-S4-C5 64°; O8-C9-C10-O11 111°; C9-C10-O12-C13 178°; C15-C16-C18-F19 75°; N2 on C3 equatorial; S4 on C3 axial; C10 on C9 equatorial; Cl17 on C16 equatorial; C18 on C16 axial,0.76
4,C1-N2-C3-S4 69°; N2-C3-S4-C5 61°; O8-C9-C10-O11 -8°; C9-C10-O12-C13 179°; C15-C16-C18-F19 75°; N2 on C3 equatorial; S4 on C3 axial; C10 on C9 equatorial; Cl17 on C16 equatorial; C18 on C16 axial,1.13
5,C1-N2-C3-S4 -66°; N2-C3-S4-C5 -150°; O8-C9-C10-O11 125°; C9-C10-O12-C13 -180°; C15-C16-C18-F19 -46°; N2 on C3 equatorial; S4 on C3 axial; C10 on C9 equatorial; Cl17 on C16 equatorial; C18 on C16 axial,3.93

### CN[C@@]1(S(C)(=O)=O)O[C@H](C(=O)OC)OC[C@@]1(Cl)C(F)(F)F

conformer,shape,energy above the lowest (kcal/mol)
1,C1-N2-C3-S4 -63°; N2-C3-S4-C5 95°; O8-C9-C10-O11 26°; C9-C10-O12-C13 -178°; C15-C16-C18-F19 55°; N2 on C3 axial; S4 on C3 equatorial; C10 on C9 equatorial; Cl17 on C16 axial; C18 on C16 equatorial,0.00
2,C1-N2-C3-S4 -63°; N2-C3-S4-C5 94°; O8-C9-C10-O11 104°; C9-C10-O12-C13 179°; C15-C16-C18-F19 177°; N2 on C3 axial; S4 on C3 equatorial; C10 on C9 equatorial; Cl17 on C16 axial; C18 on C16 equatorial,0.15
3,C1-N2-C3-S4 -72°; N2-C3-S4-C5 141°; O8-C9-C10-O11 -9°; C9-C10-O12-C13 177°; C15-C16-C18-F19 166°; N2 on C3 axial; S4 on C3 equatorial; C10 on C9 equatorial; Cl17 on C16 axial; C18 on C16 equatorial,0.38
4,C1-N2-C3-S4 52°; N2-C3-S4-C5 147°; O8-C9-C10-O11 -12°; C9-C10-O12-C13 177°; C15-C16-C18-F19 179°; N2 on C3 axial; S4 on C3 equatorial; C10 on C9 equatorial; Cl17 on C16 axial; C18 on C16 equatorial,0.71
5,C1-N2-C3-S4 -68°; N2-C3-S4-C5 95°; O8-C9-C10-O11 -26°; C9-C10-O12-C13 176°; C15-C16-C18-F19 71°,1.10

### CN[C@@]1(S(C)(=O)=O)O[C@H](C(=O)OC)OC[C@]1(Cl)C(F)(F)F

conformer,shape,energy above the lowest (kcal/mol)
1,C1-N2-C3-S4 -67°; N2-C3-S4-C5 165°; O8-C9-C10-O11 -104°; C9-C10-O12-C13 -177°; C15-C16-C18-F19 47°; N2 on C3 axial; S4 on C3 equatorial; C10 on C9 equatorial; Cl17 on C16 equatorial; C18 on C16 axial,0.00
2,C1-N2-C3-S4 -62°; N2-C3-S4-C5 93°; O8-C9-C10-O11 18°; C9-C10-O12-C13 -179°; C15-C16-C18-F19 151°; N2 on C3 axial; S4 on C3 equatorial; C10 on C9 equatorial; Cl17 on C16 equatorial; C18 on C16 axial,2.12
3,C1-N2-C3-S4 -114°; N2-C3-S4-C5 65°; O8-C9-C10-O11 -139°; C9-C10-O12-C13 -179°; C15-C16-C18-F19 63°,2.48
4,C1-N2-C3-S4 -60°; N2-C3-S4-C5 -65°; O8-C9-C10-O11 -119°; C9-C10-O12-C13 -178°; C15-C16-C18-F19 -72°; N2 on C3 axial; S4 on C3 equatorial; C10 on C9 equatorial; Cl17 on C16 equatorial; C18 on C16 axial,2.74
5,C1-N2-C3-S4 61°; N2-C3-S4-C5 150°; O8-C9-C10-O11 -164°; C9-C10-O12-C13 177°; C15-C16-C18-F19 169°; N2 on C3 axial; S4 on C3 equatorial; C10 on C9 equatorial; Cl17 on C16 equatorial; C18 on C16 axial,2.81

### CN[C@@]1(S(C)(=O)=O)S[C@@H](OC)C[C@@H]1CN

conformer,shape,energy above the lowest (kcal/mol)
1,C1-N2-C3-S4 177°; N2-C3-S4-C5 65°; S8-C9-O10-C11 -161°; C12-C13-C14-N15 177°; C13-C14-N15-H32 95°; hydrogen bond N15-H···O7 2.18 Å,0.00
2,C1-N2-C3-S4 -61°; N2-C3-S4-C5 -40°; S8-C9-O10-C11 -67°; C12-C13-C14-N15 170°; C13-C14-N15-H32 180°,0.61
3,C1-N2-C3-S4 -70°; N2-C3-S4-C5 -41°; S8-C9-O10-C11 -68°; C12-C13-C14-N15 64°; C13-C14-N15-H32 -172°,1.71
4,C1-N2-C3-S4 -71°; N2-C3-S4-C5 83°; S8-C9-O10-C11 -69°; C12-C13-C14-N15 168°; C13-C14-N15-H32 70°,1.78
5,C1-N2-C3-S4 178°; N2-C3-S4-C5 62°; S8-C9-O10-C11 68°; C12-C13-C14-N15 -41°; C13-C14-N15-H32 162°; hydrogen bond N15-H···O7 2.29 Å,3.17

### CN[C@@]1(S(C)(=O)=O)S[C@@H](OC)C[C@H]1CN

conformer,shape,energy above the lowest (kcal/mol)
1,C1-N2-C3-S4 -66°; N2-C3-S4-C5 -162°; S8-C9-O10-C11 -68°; C12-C13-C14-N15 -162°; C13-C14-N15-H32 163°; hydrogen bond N15-H···O6 2.10 Å,0.00
2,C1-N2-C3-S4 -62°; N2-C3-S4-C5 -162°; S8-C9-O10-C11 56°; C12-C13-C14-N15 -161°; C13-C14-N15-H32 -78°; hydrogen bond N15-H···O6 2.10 Å,1.05
3,C1-N2-C3-S4 -178°; N2-C3-S4-C5 66°; S8-C9-O10-C11 -70°; C12-C13-C14-N15 -66°; C13-C14-N15-H32 173°,1.17
4,C1-N2-C3-S4 -66°; N2-C3-S4-C5 90°; S8-C9-O10-C11 -70°; C12-C13-C14-N15 -173°; C13-C14-N15-H32 53°; hydrogen bond N15-H···O6 2.24 Å,1.22
5,C1-N2-C3-S4 -68°; N2-C3-S4-C5 89°; S8-C9-O10-C11 -69°; C12-C13-C14-N15 -63°; C13-C14-N15-H32 -162°,2.45

### CN[C@@]1(S(C)(=O)=O)S[C@H](OC)C[C@@H]1CN

conformer,shape,energy above the lowest (kcal/mol)
1,C1-N2-C3-S4 176°; N2-C3-S4-C5 65°; S8-C9-O10-C11 68°; C12-C13-C14-N15 178°; C13-C14-N15-H32 -148°; hydrogen bond N15-H···O6 2.20 Å,0.00
2,C1-N2-C3-S4 174°; N2-C3-S4-C5 69°; S8-C9-O10-C11 69°; C12-C13-C14-N15 67°; C13-C14-N15-H32 74°; hydrogen bond N2-H···O7 2.22 Å,2.13
3,C1-N2-C3-S4 -178°; N2-C3-S4-C5 176°; S8-C9-O10-C11 69°; C12-C13-C14-N15 -46°; C13-C14-N15-H32 -98°; hydrogen bond N15-H···O6 2.10 Å,2.40
4,C1-N2-C3-S4 -58°; N2-C3-S4-C5 83°; S8-C9-O10-C11 167°; C12-C13-C14-N15 -179°; C13-C14-N15-H32 -147°; hydrogen bond N2-H···N15 2.17 Å; hydrogen bond N15-H···O6 2.19 Å,3.25
5,C1-N2-C3-S4 -65°; N2-C3-S4-C5 85°; S8-C9-O10-C11 69°; C12-C13-C14-N15 66°; C13-C14-N15-H32 166°,4.27